Conformers, computed (isolated molecules, atoms numbered as in the SMILES, hydrogens last, ±0.1 kcal/mol)

CO[C@H]1C[C@@H]2CCCCC[C@H]21

| conformer | shape | ΔE (kcal/mol) |
| --- | --- | --- |
| 1 | C1-O2-C3-C4 81° | 0.00 |
| 2 | C1-O2-C3-C4 80° | 0.59 |
| 3 | C1-O2-C3-C4 170° | 0.59 |

CO[C@H]1C[C@@H]2CCCCC[C@@H]21

| conformer | shape | ΔE (kcal/mol) |
| --- | --- | --- |
| 1 | C1-O2-C3-C4 74° | 0.00 |
| 2 | C1-O2-C3-C4 74° | 0.34 |
| 3 | C1-O2-C3-C4 -176° | 0.37 |
| 4 | C1-O2-C3-C4 179° | 0.70 |
| 5 | C1-O2-C3-C4 -176° | 0.99 |